Calculated effects of one substituent (isolated molecules, 298.15 K, machine-learned potential, ±0.5 kcal/mol)

**Addition of methanol to the carbonyl group with CO**

substituent	molecule	product	reaction enthalpy (kcal/mol)
amino	NCC(=O)Cc1ccc(F)cc1	COC(O)(CN)Cc1ccc(F)cc1	-12.8
H	CC(=O)Cc1ccc(F)cc1	COC(C)(O)Cc1ccc(F)cc1	-10.5
acetoxy	CC(=O)OCC(=O)Cc1ccc(F)cc1	COC(O)(COC(C)=O)Cc1ccc(F)cc1	-10.1
cyanomethyl	N#CCCC(=O)Cc1ccc(F)cc1	COC(O)(CCC#N)Cc1ccc(F)cc1	-9.0
silyl	O=C(C[SiH3])Cc1ccc(F)cc1	COC(O)(C[SiH3])Cc1ccc(F)cc1	-8.0
isopropyl	CC(C)CC(=O)Cc1ccc(F)cc1	COC(O)(Cc1ccc(F)cc1)CC(C)C	-6.8

**Bond dissociation enthalpy**

substituent	molecule	product	bond dissociation enthalpy (kcal/mol)
ethyl	CCCc1cccc(CC(=O)O)c1	CCCc1[c]c(CC(=O)O)ccc1 + [H]	112.7
tert-butyl	CC(C)(C)Cc1cccc(CC(=O)O)c1	CC(C)(C)Cc1[c]c(CC(=O)O)ccc1 + [H]	112.7
H	Cc1cccc(CC(=O)O)c1	Cc1[c]c(CC(=O)O)ccc1 + [H]	112.8
phenoxy	O=C(O)Cc1cccc(COc2ccccc2)c1	O=C(O)Cc1[c]c(COc2ccccc2)ccc1 + [H]	112.8
acetoxy	CC(=O)OCc1cccc(CC(=O)O)c1	CC(=O)OCc1[c]c(CC(=O)O)ccc1 + [H]	113.2
chloro	O=C(O)Cc1cccc(CCl)c1	O=C(O)Cc1[c]c(CCl)ccc1 + [H]	113.3
nitro	O=C(O)Cc1cccc(C[N+](=O)[O-])c1	O=C(O)Cc1[c]c(C[N+](=O)[O-])ccc1 + [H]	113.8

**Proton affinity**

substituent	molecule	product	proton affinity (kcal/mol)
nitro	NCc1cccc([N+](=O)[O-])n1	NCc1cccc([N+](=O)[O-])[nH+]1	220.6
cyano	N#Cc1cccc(CN)n1	N#Cc1cccc(CN)[nH+]1	221.4
trifluoromethyl	NCc1cccc(C(F)(F)F)n1	NCc1cccc(C(F)(F)F)[nH+]1	224.2
fluoro	NCc1cccc(F)n1	NCc1cccc(F)[nH+]1	224.2
methylsulfonyl	CS(=O)(=O)c1cccc(CN)n1	CS(=O)(=O)c1cccc(CN)[nH+]1	225.6
chloro	NCc1cccc(Cl)n1	NCc1cccc(Cl)[nH+]1	227.5
bromo	NCc1cccc(Br)n1	NCc1cccc(Br)[nH+]1	228.2
formyl	NCc1cccc(C=O)n1	NCc1cccc(C=O)[nH+]1	228.9
carboxy	NCc1cccc(C(=O)O)n1	NCc1cccc(C(=O)O)[nH+]1	229.0
hydroxy	NCc1cccc(O)n1	NCc1cccc(O)[nH+]1	229.1
carbamoyl	NCc1cccc(C(N)=O)n1	NCc1cccc(C(N)=O)[nH+]1	229.9
mercapto	NCc1cccc(S)n1	NCc1cccc(S)[nH+]1	231.8
acetyl	CC(=O)c1cccc(CN)n1	CC(=O)c1cccc(CN)[nH+]1	232.4
methoxy	COc1cccc(CN)n1	COc1cccc(CN)[nH+]1	233.3
ethynyl	C#Cc1cccc(CN)n1	C#Cc1cccc(CN)[nH+]1	233.7
acetoxy	CC(=O)Oc1cccc(CN)n1	CC(=O)Oc1cccc(CN)[nH+]1	233.7
H	NCc1ccccn1	NCc1cccc[nH+]1	234.2
methylthio	CSc1cccc(CN)n1	CSc1cccc(CN)[nH+]1	234.4
methoxycarbonyl	COC(=O)c1cccc(CN)n1	COC(=O)c1cccc(CN)[nH+]1	235.4
vinyl	C=Cc1cccc(CN)n1	C=Cc1cccc(CN)[nH+]1	236.4
hydroxymethyl	NCc1cccc(CO)n1	NCc1cccc(CO)[nH+]1	236.7
amino	NCc1cccc(N)n1	NCc1cccc(N)[nH+]1	236.8
acetamido	CC(=O)Nc1cccc(CN)n1	CC(=O)Nc1cccc(CN)[nH+]1	237.4
cyclopropyl	NCc1cccc(C2CC2)n1	NCc1cccc(C2CC2)[nH+]1	237.5
ethyl	CCc1cccc(CN)n1	CCc1cccc(CN)[nH+]1	237.8
isopropyl	CC(C)c1cccc(CN)n1	CC(C)c1cccc(CN)[nH+]1	238.4
phenyl	NCc1cccc(-c2ccccc2)n1	NCc1cccc(-c2ccccc2)[nH+]1	238.5
tert-butyl	CC(C)(C)c1cccc(CN)n1	CC(C)(C)c1cccc(CN)[nH+]1	239.3
benzyl	NCc1cccc(Cc2ccccc2)n1	NCc1cccc(Cc2ccccc2)[nH+]1	240.7
aminomethyl	NCc1cccc(CN)n1	NCc1cccc(CN)[nH+]1	241.5
dimethylamino	CN(C)c1cccc(CN)n1	CN(C)c1cccc(CN)[nH+]1	242.1